## Geometry (computed, isolated molecules, Å, at the energy minimum)

17
C7H7ClO2
C -2.2083 -0.6641 -2.1175
C 1.7663 0.2593 -0.3361
Cl 2.4738 -1.5797 1.5631
H 2.5601 0.9989 -0.2830
O 0.5870 0.9099 -0.8031
C 1.3645 -0.3105 1.0111
H -1.4756 2.2726 -0.1295
H 0.0123 -1.7794 0.2196
C -1.2987 1.3858 0.4994
C -0.5636 0.2559 -0.2331
C -1.4388 -0.2652 -1.2805
C -0.0388 -0.8169 0.7239
H 1.3589 0.4620 1.7758
H 2.0566 -0.5481 -1.0129
H -0.6628 -0.8936 1.6093
H -2.8726 -1.0256 -2.8630
O -1.6201 1.3387 1.6567

Structure: C#C[C@@]1(C=O)C[C@@H](Cl)CO1

23
C6H13NO3
O 0.1295 -1.9055 2.6357
H 0.8329 0.1374 1.2218
H 0.1050 0.8377 -2.4841
C -1.2786 -0.0293 0.9695
H -0.2009 -1.2331 -1.3020
O 2.2968 1.5616 -1.1318
H 0.2877 -2.7856 2.9786
H -2.0008 -0.7299 0.5251
O -1.4878 1.2677 0.4330
C 0.3391 -1.9229 1.2299
C 0.0580 0.8870 -1.3946
H 1.3524 -2.2581 0.9901
H -2.0680 0.5709 -1.4234
C -1.3525 1.2714 -0.9762
H -1.4744 0.0400 2.0353
C 0.1352 -0.5220 0.6981
H 2.6579 2.2534 -1.6887
C 0.4133 -0.4768 -0.8017
H 0.8248 2.0865 0.0317
H -1.5873 2.2810 -1.3061
N 0.9293 1.9821 -0.9730
H 1.4565 -0.7092 -1.0105
H -0.3683 -2.6045 0.7433

Structure: OC[C@@H]1COC[C@@H](NO)C1

23
C6H13NO3
H -0.6872 -0.5637 -1.2791
H -1.0785 1.8652 -0.5658
N 0.9348 1.2550 -2.1376
H -1.9282 0.2035 0.8703
H 0.3033 2.8292 0.0056
O -1.0641 -2.7025 2.1392
C -0.7862 -2.2699 0.8169
H 0.9257 -1.2597 -1.1166
C 0.8077 0.8659 -0.7387
H -0.2290 -2.8417 2.5891
H 1.7820 0.8871 -0.2370
H -1.7543 -2.2108 0.3180
O 1.7981 2.4061 -2.1917
H -0.1854 -3.0124 0.2820
H 1.2723 3.0401 -2.6832
C -0.1245 1.8306 -0.0229
H -1.1393 -0.0336 2.4400
C -0.9586 0.1692 1.3881
O -0.3343 1.4369 1.3178
C 0.2289 -0.5391 -0.6796
H 0.8370 -0.9749 1.3316
H 1.4771 0.5374 -2.6082
C -0.0973 -0.9179 0.7619

Structure: OC[C@@H]1COC[C@H](NO)C1

22
C8H12O2
H -1.1000 -0.4195 -1.2303
H 1.0260 0.2205 -0.9261
C 0.0448 0.2535 0.9318
C -3.7341 1.1232 -1.8243
H -1.3653 2.3549 -1.2304
C 1.1031 0.0672 0.1417
H 1.6806 -1.4120 2.4574
H 0.1110 0.1730 2.0071
H -3.5278 -0.1529 -0.1633
H 3.9093 -1.9581 0.3782
H 2.1622 -2.4697 0.2551
C -1.5383 0.4929 -0.8172
H 3.4078 -0.8607 2.5924
H -4.8118 1.0653 -1.8500
O -0.9590 1.5383 -1.5358
C 2.8791 -1.7517 0.6241
H 3.2183 0.4077 0.4868
H -3.2429 1.7243 -2.5764
O -1.2370 0.5531 0.5619
C 2.5779 -1.1000 1.9459
C -3.0362 0.4636 -0.9040
C 2.4325 -0.3130 0.6755

Structure: C=C[C@@H](O)O/C=C/C1CC1

21
C8H12S
C 0.8995 -1.1782 1.1229
S -0.8666 -1.5877 -0.9252
H 1.1577 -0.7621 -3.9218
C -1.8214 1.4871 0.5073
H -2.0296 2.3072 -0.1616
H -0.9395 1.2039 2.5301
C 0.4411 -1.0982 -1.9792
H -1.2050 -0.9812 1.2876
H 0.1877 1.2058 -0.3489
C 0.3009 -0.9795 -3.3009
H 1.9667 0.6430 1.1667
C -0.4904 0.8106 0.3963
C 1.9767 -0.4241 1.3394
H -0.6569 -1.1115 -3.7843
C -0.4120 -0.6750 0.5983
H -0.2907 2.6497 1.6348
H 1.4034 -0.9588 -1.5001
H 0.9436 -2.2451 1.3081
H -2.6733 0.8652 0.7423
H 2.8920 -0.8622 1.7097
C -0.7839 1.6912 1.5784

Structure: C=CS[C@@H](C=C)C1CC1

28
C12H15N
H 1.3199 0.9975 3.9555
C -0.1515 -1.7602 0.4672
H 1.6218 0.2853 0.2286
H 1.4475 2.0650 -4.2493
C -0.0270 -0.7813 -0.6400
H 0.2589 1.7313 4.9446
C -0.1708 -3.0783 0.2059
H -0.0772 -3.4515 -0.8037
H 0.0786 2.9840 -3.6392
C -0.4636 -0.0279 2.2417
C 0.2589 1.0155 -2.7988
H -1.6400 -1.6120 -1.7754
H -0.5541 -0.5148 4.3080
H 1.8748 1.8434 -1.6542
C 0.9564 0.2122 -0.6207
C 0.4075 1.9873 -3.9345
C -0.6048 0.3766 3.6727
H -0.5207 0.7705 1.5116
H -0.1858 1.6797 -4.7933
H -0.2749 -3.8000 1.0048
C -0.8655 -0.8573 -1.7506
H -1.5883 0.8267 3.8229
N 0.3922 1.3983 3.9994
H -1.3882 -0.0467 -3.6640
C -0.2654 -1.2930 1.8509
H -0.2136 -2.0693 2.6088
C 1.0981 1.0896 -1.6852
C -0.7231 0.0295 -2.8135

Structure: C=C(/C=C/CN)c1ccc(C)cc1